# Bonds broken and formed (calculated, gas phase, 298.15 K, bond dissociation enthalpies in kcal/mol, ±0.5 kcal/mol)

C=CN1CCC(C(C)C)CC1 + OO (hydrogen peroxide) → CC(C)C1CCN(O)CC1 + C=CO (vinyl alcohol); broken N-C in C=CN1CCC(C(C)C)CC1 97.0, O-O in OO (hydrogen peroxide) 50.1; formed N-O in CC(C)C1CCN(O)CC1 63.6, C-O in C=CO (vinyl alcohol) 109.7; ΔH 147.1 - 173.3 = -26.2 kcal/mol

COC(C)O + Cl (hydrogen chloride) → CC(O)OCCl + [H][H] (hydrogen); broken C-H in COC(C)O 97.0, Cl-H in Cl (hydrogen chloride) 103.0; formed C-Cl in CC(O)OCCl 83.9, H-H in [H][H] (hydrogen) 104.1; ΔH 200.0 - 188.0 = 12.0 kcal/mol

CCc1cocc1Cl + OO (hydrogen peroxide) → O (water) + CC(O)c1cocc1Cl; broken H-C in CCc1cocc1Cl 88.6, O-O in OO (hydrogen peroxide) 50.1; formed H-O in O (water) 118.6, C-O in CC(O)c1cocc1Cl 84.0; ΔH 138.7 - 202.6 = -63.9 kcal/mol